## Geometry (computed, isolated molecules, Å, at the energy minimum)

16
C3H6N2O3S2
C -0.6157 -0.7261 0.5998
H -2.6661 -2.4841 -1.4460
S 0.6336 1.6568 0.1894
H 2.6361 0.5792 -0.3594
H -0.5950 0.2743 -1.1797
H -1.7709 -2.3785 0.6194
S -0.1480 -0.9715 2.1519
N -1.4939 -1.6318 0.0020
N -0.2285 0.2781 -0.2267
O 0.0839 2.2236 1.3678
C -1.9910 -1.6380 -1.2764
O 0.6628 2.3774 -1.0381
C 2.2373 1.0368 0.5404
O -1.7322 -0.8259 -2.1379
H 2.1573 0.3293 1.3609
H 2.8304 1.9003 0.8325
SMILES: CS(=O)(=O)NC(=S)NC=O

14
C2H5FN2O2S2
S 1.0748 0.6910 0.6205
N -0.1350 -0.4709 0.5162
F -1.4089 -2.6343 0.9773
O 2.2262 0.2360 -0.0697
H 1.1441 2.8333 -0.2169
O 1.1020 0.9688 2.0167
S -0.1173 -0.8747 -2.1498
C 0.3858 2.0543 -0.2415
N -1.5108 -2.1038 -0.3323
C -0.5302 -1.1459 -0.5917
H -1.4213 -2.8978 -0.9564
H 0.1863 1.7430 -1.2632
H -0.4808 -0.7719 1.4173
H -0.5150 2.3729 0.2735
SMILES: CS(=O)(=O)NC(=S)NF

25
C8H10N2O3S2
H 0.4738 -0.4505 2.0417
O 2.3011 -2.2553 -1.6441
O -1.5142 0.1835 0.2998
H -2.0538 2.6380 0.5008
C -0.5686 -1.8487 -0.4542
H -0.0450 -0.0277 -1.2265
H 0.8844 3.5673 3.4941
N 0.1203 -1.0232 -1.2912
H 1.5831 1.1947 3.5176
C 0.5848 -2.3570 -3.5847
C -0.8459 1.0173 1.1996
C 0.3974 2.8519 2.8483
N -1.2567 -1.1733 0.5270
H -0.9372 4.2945 1.9782
C 0.1708 0.5847 2.0342
S -0.6025 -3.4909 -0.4839
C -1.2548 2.3438 1.1660
H 1.3714 -2.6427 -4.2790
H -2.0813 -1.6493 0.8638
H 0.1333 -3.2320 -3.1253
H -0.1518 -1.7259 -4.0719
S 1.3740 -1.4257 -2.3249
C 0.7880 1.5199 2.8624
O 1.7543 -0.1539 -2.8440
C -0.6248 3.2605 1.9960
SMILES: CS(=O)(=O)NC(=S)NOc1ccccc1